Geometry, calculated (isolated molecules, Å, at the energy minimum)

**O=[N+]([O-])c1cccc([N+](=O)[O-])n1, C5H3N3O4**

Rotational constants (GHz): 1.933, 0.658, 0.491

15
C5H3N3O4
C -0.5189 -0.6654 -0.8010
N 1.9742 -0.2392 1.7196
C 0.8380 0.0581 0.8051
H 0.6110 2.0546 1.5495
H -2.0259 0.6485 -1.5719
N -0.9170 -1.7806 -1.7029
N 0.4841 -0.9238 0.0072
C 0.2499 1.3118 0.8583
O 2.3074 0.6701 2.4689
O 2.4784 -1.3389 1.6589
O -1.8438 -1.5432 -2.4672
H -1.3086 2.4984 -0.0200
O -0.3079 -2.8241 -1.6177
C -1.2138 0.5313 -0.8742
C -0.8071 1.5423 -0.0129

**COc1ccc([SiH2]OCP(C)C)cc1, C10H17O2PSi**

Rotational constants (GHz): 1.073, 0.237, 0.213

31
C10H17O2PSi
O -2.2220 3.6732 -0.5949
H 2.2816 -1.3268 -1.6536
H 3.8131 -3.7314 1.0055
H -1.2939 -2.9787 -0.9539
H -3.1778 5.3516 -0.0533
H 3.9162 -0.6283 -1.6511
C 1.5802 -1.6176 1.1414
C -1.3024 -0.3549 -0.0488
C -1.9656 2.3630 -0.3571
P 3.3194 -1.3958 0.5668
Si -0.8562 -2.1388 0.1736
C -1.1200 1.7363 -1.2782
H -3.1325 2.1044 1.4404
H -1.4913 -2.5893 1.4337
H -0.7346 2.3190 -2.1028
H 4.6412 -3.1542 -0.4390
C -3.0925 4.3320 0.3059
H 1.1682 -0.6185 1.3221
H -2.6843 4.3349 1.3178
C 3.6971 -3.1301 0.1042
H -2.5400 -0.2489 1.7022
C -2.4800 1.6423 0.7160
C 2.9808 -0.7023 -1.0980
H 2.9099 -3.5572 -0.5156
H -4.0780 3.8636 0.3128
C -2.1386 0.2968 0.8569
H -0.1433 -0.0632 -1.8489
H 2.5676 0.3013 -0.9969
H 1.6047 -2.1448 2.0995
C -0.8002 0.4013 -1.1232
O 0.7732 -2.3391 0.2167